Proton affinities (computed, isolated molecules, 298.15 K, ±0.5 kcal/mol):

**C=CN1CC(C(C)=O)CC1=O**

| ion formed | atom | proton affinity (kcal/mol) |
| --- | --- | --- |
| C=CN1CC(C(C)=O)CC1=[OH+] | O | 213.6 |
| C=CN1CC(C(C)=[OH+])CC1=O | O | 195.9 |

**C=Cc1nc(CC)cc(CO)n1**

| ion formed | atom | proton affinity (kcal/mol) |
| --- | --- | --- |
| C=Cc1nc(CC)cc(CO)[nH+]1 | N | 227.8 |
| C=Cc1nc(CO)cc(CC)[nH+]1 | N | 226.2 |

**C1CC2NC2CCN1**

| ion formed | atom | proton affinity (kcal/mol) |
| --- | --- | --- |
| C1CC2NC2CC[NH2+]1 | N | 231.3 |
| C1CC2[NH2+]C2CCN1 | N | 231.3 |

**CSc1nc(C2CC2)c[nH]1**

| ion formed | atom | proton affinity (kcal/mol) |
| --- | --- | --- |
| CSc1[nH]cc(C2CC2)[nH+]1 | N | 231.4 |
| C[SH+]c1nc(C2CC2)c[nH]1 | S | 196.9 |